## Computed bond dissociation enthalpy by substituent (isolated molecules, 298.15 K, ±0.02 eV)

substituent    molecule                       product                                bond dissociation enthalpy (eV)
H              CC(=O)Nc1ccncn1                CC(=O)Nc1[c]cncn1 + [H]                4.988
acetyl         CC(=O)Nc1ccnc(C(C)=O)n1        CC(=O)Nc1[c]cnc(C(C)=O)n1 + [H]        5.001
benzyl         CC(=O)Nc1ccnc(Cc2ccccc2)n1     CC(=O)Nc1[c]cnc(Cc2ccccc2)n1 + [H]     5.007
tert-butyl     CC(=O)Nc1ccnc(C(C)(C)C)n1      CC(=O)Nc1[c]cnc(C(C)(C)C)n1 + [H]      5.007
ethynyl        C#Cc1nccc(NC(C)=O)n1           C#Cc1nc[c]c(NC(C)=O)n1 + [H]           5.007
aminomethyl    CC(=O)Nc1ccnc(CN)n1            CC(=O)Nc1[c]cnc(CN)n1 + [H]            5.009
carbamoyl      CC(=O)Nc1ccnc(C(N)=O)n1        CC(=O)Nc1[c]cnc(C(N)=O)n1 + [H]        5.010
cyano          CC(=O)Nc1ccnc(C#N)n1           CC(=O)Nc1[c]cnc(C#N)n1 + [H]           5.011
vinyl          C=Cc1nccc(NC(C)=O)n1           C=Cc1nc[c]c(NC(C)=O)n1 + [H]           5.012
phenyl         CC(=O)Nc1ccnc(-c2ccccc2)n1     CC(=O)Nc1[c]cnc(-c2ccccc2)n1 + [H]     5.015
cyclopropyl    CC(=O)Nc1ccnc(C2CC2)n1         CC(=O)Nc1[c]cnc(C2CC2)n1 + [H]         5.016
hydroxymethyl  CC(=O)Nc1ccnc(CO)n1            CC(=O)Nc1[c]cnc(CO)n1 + [H]            5.020
methylthio     CSc1nccc(NC(C)=O)n1            CSc1nc[c]c(NC(C)=O)n1 + [H]            5.024
bromo          CC(=O)Nc1ccnc(Br)n1            CC(=O)Nc1[c]cnc(Br)n1 + [H]            5.025
mercapto       CC(=O)Nc1ccnc(S)n1             CC(=O)Nc1[c]cnc(S)n1 + [H]             5.027
nitro          CC(=O)Nc1ccnc([N+](=O)[O-])n1  CC(=O)Nc1[c]cnc([N+](=O)[O-])n1 + [H]  5.032
acetamido      CC(=O)Nc1ccnc(NC(C)=O)n1       CC(=O)Nc1[c]cnc(NC(C)=O)n1 + [H]       5.049
amino          CC(=O)Nc1ccnc(N)n1             CC(=O)Nc1[c]cnc(N)n1 + [H]             5.055
fluoro         CC(=O)Nc1ccnc(F)n1             CC(=O)Nc1[c]cnc(F)n1 + [H]             5.057
hydroxy        CC(=O)Nc1ccnc(O)n1             CC(=O)Nc1[c]cnc(O)n1 + [H]             5.058

substituent      molecule                       product                                   bond dissociation enthalpy (eV)
ethynyl          C#CCCc1cccc(C(C)C)c1           C#C[CH2] + [CH2]c1cccc(C(C)C)c1           2.889
dimethylamino    CC(C)c1cccc(CCN(C)C)c1         [CH2]c1cccc(C(C)C)c1 + [CH2]N(C)C         2.989
formyl           CC(C)c1cccc(CCC=O)c1           [CH2]c1cccc(C(C)C)c1 + [CH2]C=O           3.076
cyano            CC(C)c1cccc(CCC#N)c1           [CH2]c1cccc(C(C)C)c1 + [CH2]C#N           3.106
mercapto         CC(C)c1cccc(CCS)c1             [CH2]c1cccc(C(C)C)c1 + [CH2]S             3.135
acetamido        CC(=O)NCCc1cccc(C(C)C)c1       [CH2]NC(C)=O + [CH2]c1cccc(C(C)C)c1       3.167
carboxy          CC(C)c1cccc(CCC(=O)O)c1        [CH2]c1cccc(C(C)C)c1 + [CH2]C(=O)O        3.231
methoxycarbonyl  COC(=O)CCc1cccc(C(C)C)c1       [CH2]C(=O)OC + [CH2]c1cccc(C(C)C)c1       3.243
carbamoyl        CC(C)c1cccc(CCC(N)=O)c1        [CH2]c1cccc(C(C)C)c1 + [CH2]C(N)=O        3.274
hydroxy          CC(C)c1cccc(CCO)c1             [CH2]c1cccc(C(C)C)c1 + [CH2]O             3.285
methyl           CCCc1cccc(C(C)C)c1             [CH2]C + [CH2]c1cccc(C(C)C)c1             3.329
chloro           CC(C)c1cccc(CCCl)c1            [CH2]c1cccc(C(C)C)c1 + [CH2]Cl            3.332
ethyl            CCCCc1cccc(C(C)C)c1            [CH2]CC + [CH2]c1cccc(C(C)C)c1            3.348
acetoxy          CC(=O)OCCc1cccc(C(C)C)c1       [CH2]OC(C)=O + [CH2]c1cccc(C(C)C)c1       3.380
aminomethyl      CC(C)c1cccc(CCCN)c1            [CH2]c1cccc(C(C)C)c1 + [CH2]CN            3.380
bromo            CC(C)c1cccc(CCBr)c1            [CH2]c1cccc(C(C)C)c1 + [CH2]Br            3.385
hydroxymethyl    CC(C)c1cccc(CCCO)c1            [CH2]c1cccc(C(C)C)c1 + [CH2]CO            3.387
nitro            CC(C)c1cccc(CC[N+](=O)[O-])c1  [CH2]c1cccc(C(C)C)c1 + [CH2][N+](=O)[O-]  3.436
trifluoromethyl  CC(C)c1cccc(CCC(F)(F)F)c1      [CH2]c1cccc(C(C)C)c1 + [CH2]C(F)(F)F      3.513
methylsulfonyl   CC(C)c1cccc(CCS(C)(=O)=O)c1    [CH2]c1cccc(C(C)C)c1 + [CH2]S(C)(=O)=O    3.574

substituent  molecule             product                         bond dissociation enthalpy (eV)
mercapto     COOCCCCS             [CH2]COOC + [CH2]CS             3.889
H            CCCCOOC              [CH2]C + [CH2]COOC              3.890
methyl       CCCCCOOC             [CH2]CC + [CH2]COOC             3.907
amino        COOCCCCN             [CH2]COOC + [CH2]CN             3.924
acetyl       COOCCCCC(C)=O        [CH2]COOC + [CH2]CC(C)=O        3.933
benzyl       COOCCCCCc1ccccc1     [CH2]COOC + [CH2]CCc1ccccc1     3.947
hydroxy      COOCCCCO             [CH2]COOC + [CH2]CO             3.996
nitro        COOCCCC[N+](=O)[O-]  [CH2]COOC + [CH2]C[N+](=O)[O-]  4.009